**Isomers (calculated, gas phase, 298.15 K, from a machine-learned potential, ±0.01 eV)**

**C8H10O3**

isomer: ΔH relative to the lowest isomer listed (eV)
C#CC(=O)/C=C\[C@H](O)COC: 0.059
C#CC(=O)/C=C/[C@H](O)COC: 0.000

**C12H13Cl2N3O5S2**

CC(=O)[C@]1(C=O)C[C@@](NC(=O)c2cc(Cl)sn2)(S(C)(=O)=O)N[C@@H]1Cl: 0.174
CC(=O)[C@]1(C=O)C[C@@](NC(=O)c2cc(Cl)sn2)(S(C)(=O)=O)N[C@H]1Cl: 0.255
CC(=O)[C@]1(C=O)C[C@](NC(=O)c2cc(Cl)sn2)(S(C)(=O)=O)N[C@@H]1Cl: 0.227
CC(=O)[C@]1(C=O)C[C@](NC(=O)c2cc(Cl)sn2)(S(C)(=O)=O)N[C@H]1Cl: 0.000

**C10H17NOS**

C1C[C@H]2NC[C@H]3SCC[C@@H]3O[C@H]2C1: 0.247
C1C[C@H]2NC[C@@H]3SCC[C@H]3O[C@H]2C1: 0.079
C1C[C@H]2NC[C@H]3SCC[C@H]3O[C@@H]2C1: 0.281
C1C[C@H]2NC[C@H]3SCC[C@H]3O[C@H]2C1: 0.000